Conformers of FC(F)[C@@H](F)Cc1ccncc1, calculated (isolated molecules, atoms numbered as in the SMILES, hydrogens last, from a machine-learned potential, ±0.4 kJ/mol)

conformer: shape | relative energy (kJ/mol)
1: F1-C2-C4-F5 -178°; C2-C4-C6-C7 -53°; C4-C6-C7-C8 -74° | 0.0
2: F1-C2-C4-F5 -73°; C2-C4-C6-C7 171°; C4-C6-C7-C8 74° | 0.7
3: F1-C2-C4-F5 56°; C2-C4-C6-C7 64°; C4-C6-C7-C8 -103° | 4.7
4: F1-C2-C4-F5 57°; C2-C4-C6-C7 175°; C4-C6-C7-C8 81° | 7.1
5: F1-C2-C4-F5 -67°; C2-C4-C6-C7 -65°; C4-C6-C7-C8 -71° | 8.9